Computed bond dissociation enthalpies of CC(=O)CN1C=CC=CC1 (gas phase, 298.15 K, machine-learned potential, ±2 kJ/mol):

{"bond": "C-H", "radicals_formed": "CC(=O)CN1C=[C]C=CC1 + hydrogen atom, [H]", "bond_dissociation_enthalpy_kj_per_mol": 484.4}
{"bond": "C-H", "radicals_formed": "CC(=O)CN1C=CC=[C]C1 + hydrogen atom, [H]", "bond_dissociation_enthalpy_kj_per_mol": 470.2}
{"bond": "C-H", "radicals_formed": "CC(=O)CN1C=C[C]=CC1 + hydrogen atom, [H]", "bond_dissociation_enthalpy_kj_per_mol": 465.9}
{"bond": "C-H", "radicals_formed": "CC(=O)CN1[C]=CC=CC1 + hydrogen atom, [H]", "bond_dissociation_enthalpy_kj_per_mol": 449.8}
{"bond": "C-H", "radicals_formed": "[CH2]C(=O)CN1C=CC=CC1 + hydrogen atom, [H]", "bond_dissociation_enthalpy_kj_per_mol": 400.0}
{"bond": "C-C", "radicals_formed": "methyl radical, [CH3] + O=[C]CN1C=CC=CC1", "bond_dissociation_enthalpy_kj_per_mol": 350.2}
{"bond": "C-H", "radicals_formed": "CC(=O)[CH]N1C=CC=CC1 + hydrogen atom, [H]", "bond_dissociation_enthalpy_kj_per_mol": 343.0}
{"bond": "C-C", "radicals_formed": "acetyl radical, C[C]=O + [CH2]N1C=CC=CC1", "bond_dissociation_enthalpy_kj_per_mol": 302.0}
{"bond": "C-H", "radicals_formed": "CC(=O)CN1[CH]C=CC=C1 + hydrogen atom, [H]", "bond_dissociation_enthalpy_kj_per_mol": 284.8}
{"bond": "C-N", "radicals_formed": "[CH2]C(C)=O + C1=CC[N]C=C1", "bond_dissociation_enthalpy_kj_per_mol": 229.5}